## Calculated electron affinities of radicals (isolated molecules, 298.15 K, machine-learned potential, ±0.5 kcal/mol)

radical,anion,electron affinity (kcal/mol)
[CH2]C(=O)Nc1cc(CC)cc(O)n1,[CH2-]C(=O)Nc1cc(CC)cc(O)n1,47.9
[CH2]C(=O)c1ccc(-c2ccccc2)cc1,[CH2-]C(=O)c1ccc(-c2ccccc2)cc1,49.6
[CH2]C(=O)CC(Br)CP(C)C,[CH2-]C(=O)CC(Br)CP(C)C,54.0
[CH2]S(=O)C=CC(=O)CC(F)(F)F,[CH2-]S(=O)C=CC(=O)CC(F)(F)F,56.0
C=CCOC(=O)[CH]C(F)F,C=CCOC(=O)[CH-]C(F)F,60.4
CCc1cc([O])nc(NC(C)=O)c1,CCc1cc([O-])nc(NC(C)=O)c1,65.4
CCc1cc(O)nc([N]C(C)=O)c1,CCc1cc(O)nc([N-]C(C)=O)c1,67.1
CS(=O)C=CC(=O)[CH]C(F)(F)F,CS(=O)C=CC(=O)[CH-]C(F)(F)F,73.9
c1cc2c(nn1)[N]N=N2,c1cc2nn[n-]c2nn1,100.9